Computed electron affinities of radicals (isolated molecules, 298.15 K, machine-learned potential, ±0.5 kcal/mol):

radical,anion,electron affinity (kcal/mol)
C=CC1=N[N]C(C)=N1,C=Cc1n[n-]c(C)n1,70.3